## Computed deprotonation enthalpies of O=C1OC(c2ccccc2)CC1S (isolated molecules, 298.15 K, ±0.02 eV)

{"ion_formed": "O=C1OC(c2ccccc2)CC1[S-]", "atom": "S", "deprotonation_enthalpy_ev": 14.627}
{"ion_formed": "O=C1OC(c2ccccc2)C[C-]1S", "atom": "C", "deprotonation_enthalpy_ev": 15.314}